**Geometry of C=C[C@@H](O)O/C=C/C(C)(C)C, C9H16O2 (computed, isolated molecules, Å, at the energy minimum)**

27
C=C[C@@H](O)O/C=C/C(C)(C)C
H -3.512 -4.547 1.606
H 0.826 -0.925 -0.133
O -1.084 -2.735 -0.843
C -0.955 -2.457 0.518
H 1.165 3.418 -1.888
C 1.012 1.888 -0.358
H 0.044 -2.818 0.783
H -1.967 -2.460 -1.108
C 2.226 1.113 -0.858
H 1.957 0.429 -1.664
C -2.004 -3.103 1.373
H 2.688 0.538 -0.055
O -1.035 -1.073 0.782
H 0.598 3.407 1.140
C -0.065 0.985 0.181
H -0.448 3.267 -1.186
H 2.972 1.808 -1.244
H 2.185 3.558 0.378
C 0.428 2.706 -1.513
C -2.773 -4.105 0.956
H -2.091 -2.707 2.376
C 1.450 2.845 0.755
H -0.961 1.469 0.557
H -2.670 -4.509 -0.041
H 0.127 2.055 -2.333
H 1.896 2.295 1.584
C -0.010 -0.342 0.234

Rotational constants (GHz): 2.937, 0.405, 0.392